**Conformers (calculated, isolated molecules, atoms numbered as in the SMILES, hydrogens last, machine-learned potential, ±0.4 kJ/mol)**

**C[Si](C)(C)C(=S)CCC(=O)O**

{"conformer": "1", "shape": "C1-Si2-C5-S6 -61°; Si2-C5-C7-C8 123°; C5-C7-C8-C9 -64°; C7-C8-C9-O10 0°; C8-C9-O11-H25 -180°", "energy_above_the_lowest_kj_per_mol": 0.00}
{"conformer": "2", "shape": "C1-Si2-C5-S6 -55°; Si2-C5-C7-C8 -178°; C5-C7-C8-C9 66°; C7-C8-C9-O10 -156°; C8-C9-O11-H25 178°", "energy_above_the_lowest_kj_per_mol": 7.65}
{"conformer": "3", "shape": "C1-Si2-C5-S6 -50°; Si2-C5-C7-C8 76°; C5-C7-C8-C9 -175°; C7-C8-C9-O10 5°; C8-C9-O11-H25 -180°", "energy_above_the_lowest_kj_per_mol": 7.80}
{"conformer": "4", "shape": "C1-Si2-C5-S6 -79°; Si2-C5-C7-C8 86°; C5-C7-C8-C9 -176°; C7-C8-C9-O10 5°; C8-C9-O11-H25 -180°", "energy_above_the_lowest_kj_per_mol": 8.66}

**C[Si](C)(C)C(=S)CCN**

{"conformer": "1", "shape": "C1-Si2-C5-S6 172°; Si2-C5-C7-C8 -76°; C5-C7-C8-N9 -65°; C7-C8-N9-H23 -59°", "energy_above_the_lowest_kj_per_mol": 0.00}
{"conformer": "2", "shape": "C1-Si2-C5-S6 -65°; Si2-C5-C7-C8 175°; C5-C7-C8-N9 -70°; C7-C8-N9-H23 -167°", "energy_above_the_lowest_kj_per_mol": 0.32}
{"conformer": "3", "shape": "C1-Si2-C5-S6 -61°; Si2-C5-C7-C8 -101°; C5-C7-C8-N9 58°; C7-C8-N9-H23 167°", "energy_above_the_lowest_kj_per_mol": 2.74}
{"conformer": "4", "shape": "C1-Si2-C5-S6 -65°; Si2-C5-C7-C8 -80°; C5-C7-C8-N9 177°; C7-C8-N9-H23 -60°", "energy_above_the_lowest_kj_per_mol": 3.28}
{"conformer": "5", "shape": "C1-Si2-C5-S6 -168°; Si2-C5-C7-C8 78°; C5-C7-C8-N9 -175°; C7-C8-N9-H23 178°", "energy_above_the_lowest_kj_per_mol": 3.70}

**C[Si](C)(C)C(=S)COC(F)(F)F**

{"conformer": "1", "shape": "C1-Si2-C5-S6 -12°; Si2-C5-C7-O8 34°; C5-C7-O8-C9 -165°; C7-O8-C9-F10 63°", "energy_above_the_lowest_kj_per_mol": 0.00}
{"conformer": "2", "shape": "C1-Si2-C5-S6 -14°; Si2-C5-C7-O8 34°; C5-C7-O8-C9 95°; C7-O8-C9-F10 -52°", "energy_above_the_lowest_kj_per_mol": 0.65}

**C[Si](C)(C)C(=S)Cc1ccc(N)cc1**

{"conformer": "1", "shape": "C1-Si2-C5-S6 149°; Si2-C5-C7-C8 -65°; C5-C7-C8-C9 119°; C10-C11-N12-H28 26°", "energy_above_the_lowest_kj_per_mol": 0.00}
{"conformer": "2", "shape": "C1-Si2-C5-S6 -164°; Si2-C5-C7-C8 64°; C5-C7-C8-C9 -126°; C10-C11-N12-H28 -27°", "energy_above_the_lowest_kj_per_mol": 0.66}
{"conformer": "3", "shape": "C1-Si2-C5-S6 45°; Si2-C5-C7-C8 -65°; C5-C7-C8-C9 125°; C10-C11-N12-H28 -157°", "energy_above_the_lowest_kj_per_mol": 0.86}

**C[Si](C)(C)CC(=S)C1CC1**

{"conformer": "1", "shape": "C1-Si2-C5-C6 -64°; Si2-C5-C6-S7 92°; C5-C6-C8-C9 146°", "energy_above_the_lowest_kj_per_mol": 0.00}
{"conformer": "2", "shape": "C1-Si2-C5-C6 61°; Si2-C5-C6-S7 93°; C5-C6-C8-C9 141°", "energy_above_the_lowest_kj_per_mol": 0.05}
{"conformer": "3", "shape": "C1-Si2-C5-C6 -40°; Si2-C5-C6-S7 -77°; C5-C6-C8-C9 -21°", "energy_above_the_lowest_kj_per_mol": 8.75}

**C[Si](C)(C)CC(=S)[C@H]1CO1**

{"conformer": "1", "shape": "C1-Si2-C5-C6 39°; Si2-C5-C6-S7 85°; C5-C6-C8-C9 -56°", "energy_above_the_lowest_kj_per_mol": 0.00}
{"conformer": "2", "shape": "C1-Si2-C5-C6 79°; Si2-C5-C6-S7 -71°; C5-C6-C8-C9 -35°", "energy_above_the_lowest_kj_per_mol": 8.16}
{"conformer": "3", "shape": "C1-Si2-C5-C6 68°; Si2-C5-C6-S7 -80°; C5-C6-C8-C9 -86°", "energy_above_the_lowest_kj_per_mol": 14.71}